**Torsional profiles (calculated, gas phase, the rest relaxed at each angle, atoms numbered as in the SMILES, hydrogens last, ±0.4 kJ/mol)**

**COc1ccc(C=N)cc1**

| C1-O2-C3-C4 angle (degrees) | relative energy (kJ/mol) |
| --- | --- |
| 0 | 0 |
| 30 | 5 |
| 60 | 13 |
| 90 | 15 |
| 120 | 14 |
| 150 | 6 |
| 180 | 1 |
| 210 | 6 |
| 240 | 14 |
| 270 | 15 |
| 300 | 13 |
| 330 | 5 |

**O=C(O)[C@H]1C=C[C@@H](Cl)C=C1**

| O1-C2-C4-C5 angle (degrees) | relative energy (kJ/mol) |
| --- | --- |
| 0 | 0 |
| 30 | 1 |
| 60 | 3 |
| 90 | 3 |
| 120 | 4 |
| 150 | 3 |
| 180 | 2 |
| 210 | 1 |
| 240 | 0 |
| 270 | 4 |
| 300 | 7 |
| 330 | 3 |

**FC(F)[C@@H](F)Cl**

| F1-C2-C4-F5 angle (degrees) | relative energy (kJ/mol) |
| --- | --- |
| 0 | 17 |
| 30 | 8 |
| 60 | 0 |
| 90 | 9 |
| 120 | 17 |
| 150 | 9 |
| 180 | 5 |
| 210 | 19 |
| 240 | 30 |
| 270 | 18 |
| 300 | 5 |
| 330 | 10 |